Enthalpies of homolysis, computed (gas phase, 298.15 K, from a machine-learned potential, ±0.5 kcal/mol):

**CS(=O)(=O)c1ccc2cccnc2c1**

| bond | radicals formed | enthalpy of homolysis (kcal/mol) |
| --- | --- | --- |
| C-H | CS(=O)(=O)c1[c]c2ncccc2cc1 + [H] | 116.6 |
| C-H | CS(=O)(=O)c1[c]cc2cccnc2c1 + [H] | 114.8 |
| C-H | CS(=O)(=O)c1ccc2c[c]cnc2c1 + [H] | 113.5 |
| C-H | CS(=O)(=O)c1c[c]c2cccnc2c1 + [H] | 113.2 |
| C-H | CS(=O)(=O)c1ccc2[c]ccnc2c1 + [H] | 112.8 |
| C-H | CS(=O)(=O)c1ccc2cc[c]nc2c1 + [H] | 106.6 |
| C-H | [CH2]S(=O)(=O)c1ccc2cccnc2c1 + [H] | 104.3 |
| C-S | C[S](=O)=O + [c]1ccc2cccnc2c1 | 82.4 |
| C-S | [CH3] + O=[S](=O)c1ccc2cccnc2c1 | 71.9 |

**NC1CCCC1OS(=O)(=O)O**

| bond | radicals formed | enthalpy of homolysis (kcal/mol) |
| --- | --- | --- |
| O-H | NC1CCCC1OS([O])(=O)=O + [H] | 107.4 |
| N-H | [NH]C1CCCC1OS(=O)(=O)O + [H] | 102.9 |
| C-O | NC1[CH]CCC1 + [O]S(=O)(=O)O | 98.7 |
| O-S | NC1CCCC1O[S](=O)=O + [OH] | 98.6 |
| C-H | NC1CC[CH]C1OS(=O)(=O)O + [H] | 97.9 |
| C-H | NC1CCC[C]1OS(=O)(=O)O + [H] | 97.5 |
| C-H | NC1[CH]CCC1OS(=O)(=O)O + [H] | 97.3 |
| C-H | NC1C[CH]CC1OS(=O)(=O)O + [H] | 96.9 |
| C-N | [NH2] + O=S(=O)(O)OC1[CH]CCC1 | 93.2 |
| O-S | NC1CCCC1[O] + O=[S](=O)O | 91.4 |
| C-H | N[C]1CCCC1OS(=O)(=O)O + [H] | 90.5 |

**BrCC(Br)C1CC1**

| bond | radicals formed | enthalpy of homolysis (kcal/mol) |
| --- | --- | --- |
| C-H | BrCC(Br)C1[CH]C1 + [H] | 109.0 |
| C-H | BrCC(Br)[C]1CC1 + [H] | 104.3 |
| C-H | Br[CH]C(Br)C1CC1 + [H] | 97.5 |
| C-C | Br[CH]CBr + [CH]1CC1 | 97.2 |
| C-H | BrC[C](Br)C1CC1 + [H] | 92.8 |
| C-C | [CH2]Br + Br[CH]C1CC1 | 86.9 |
| C-Br | [Br] + [CH2]C(Br)C1CC1 | 68.6 |
| C-Br | BrC[CH]C1CC1 + [Br] | 65.2 |